# Computed heats of reaction (isolated molecules, 298.15 K, ±4 kJ/mol)

reaction	reaction enthalpy (kJ/mol)	Gibbs energy of reaction (kJ/mol)
CSCC=Cc1cccc(C2CC2)c1 + methane, C → CC=Cc1cccc(C2CC2)c1 + dimethyl sulfide, CSC	18	9
CSCC=Cc1cccc(C2CC2)c1 + hydrogen peroxide, OO → CS(=O)CC=Cc1cccc(C2CC2)c1 + water, O	-214	-207
CSCC=Cc1cccc(C2CC2)c1 + nitric acid, O[N+](=O)[O-] → CSCC=Cc1cc(C2CC2)cc([N+](=O)[O-])c1 + water, O	-125	-120
CSCC=Cc1cccc(C2CC2)c1 + 1,3-butadiene, C=CC=C → CSCC1CC=CCC1c1cccc(C2CC2)c1	-153	-88
CSCC=Cc1cccc(C2CC2)c1 + water, O → CSCCC(O)c1cccc(C2CC2)c1	-26	26
CSCC=Cc1cccc(C2CC2)c1 + chlorine, ClCl → CSCC=Cc1cc(Cl)cc(C2CC2)c1 + hydrogen chloride, Cl	-120	-118
CSCC=Cc1cccc(C2CC2)c1 + chlorine, ClCl → ClCSCC=Cc1cccc(C2CC2)c1 + hydrogen chloride, Cl	-116	-111
CSCC=Cc1cccc(C2CC2)c1 + chlorine, ClCl → CSCC=Cc1cccc(C2CC2Cl)c1 + hydrogen chloride, Cl	-115	-113
CSCC=Cc1cccc(CO)c1 + bromine, BrBr → CSCC(Br)C(Br)c1cccc(CO)c1	-102	-51
CSCC=Cc1cccc(CO)c1 → CSCC=Cc1cccc(C=O)c1 + hydrogen, [H][H]	58	23
CSCC=Cc1cccc(CO)c1 + hydrogen, [H][H] → CSCCCc1cccc(CO)c1	-106	-68
CSCC=Cc1cccc(CO)c1 + 1,3-butadiene, C=CC=C → CSCC1CC=CCC1c1cccc(CO)c1	-153	-89
CSCC=Cc1cccc(CO)c1 + hydrogen chloride, Cl → CSCCC(Cl)c1cccc(CO)c1	-48	-1
CSCC=Cc1cccc(CO)c1 + hydrogen bromide, Br → CSCC(Br)Cc1cccc(CO)c1	-58	-9
CSCC=Cc1cccc(CO)c1 + chlorine, ClCl → CSCC=Cc1cc(Cl)cc(CO)c1 + hydrogen chloride, Cl	-123	-121
CSCC=Cc1cccc(CO)c1 + water, O → CSCCC(O)c1cccc(CO)c1	-30	21
CSCC=Cc1cccc(Cc2ccccc2)c1 + chlorine, ClCl → ClCSCC=Cc1cccc(Cc2ccccc2)c1 + hydrogen chloride, Cl	-119	-114
CSCC=Cc1cccc(Cc2ccccc2)c1 + hydrogen bromide, Br → CSCCC(Br)c1cccc(Cc2ccccc2)c1	-61	-12
CSCC=Cc1cccc(Cc2ccccc2)c1 + nitric acid, O[N+](=O)[O-] → CSCC=Cc1cccc(Cc2cccc([N+](=O)[O-])c2)c1 + water, O	-129	-120
CSCC=Cc1cccc(Cc2ccccc2)c1 + methane, C → C=CCSC + Cc1cccc(Cc2ccccc2)c1	32	17
CSCC=Cc1cccc(Cc2ccccc2)c1 + hydrogen bromide, Br → CSCC(Br)Cc1cccc(Cc2ccccc2)c1	-65	-15
CSCC=Cc1cccc(Cc2ccccc2)c1 + hydrogen peroxide, OO → CS(=O)CC=Cc1cccc(Cc2ccccc2)c1 + water, O	-218	-211
CSCC=Cc1cccc(Cc2ccccc2)c1 + chlorine, ClCl → CSCC=Cc1cc(Cl)cc(Cc2ccccc2)c1 + hydrogen chloride, Cl	-124	-121
CSCC=Cc1cccc(Cc2ccccc2)c1 + water, O → CSCCC(O)c1cccc(Cc2ccccc2)c1	-29	20
CSCC=Cc1cccc(Cl)c1 + chlorine, ClCl → ClCSCC=Cc1cccc(Cl)c1 + hydrogen chloride, Cl	-119	-114
CSCC=Cc1cccc(Cl)c1 + chlorine, ClCl → CSCC=Cc1ccc(Cl)c(Cl)c1 + hydrogen chloride, Cl	-114	-111
CSCC=Cc1cccc(Cl)c1 + bromine, BrBr → CSCC(Br)C(Br)c1cccc(Cl)c1	-101	-49
CSCC=Cc1cccc(Cl)c1 + water, O → CSCCC(O)c1cccc(Cl)c1	-29	20
CSCC=Cc1cccc(Cl)c1 + 1,3-butadiene, C=CC=C → CSCC1CC=CCC1c1cccc(Cl)c1	-154	-89
CSCC=Cc1cccc(Cl)c1 + nitric acid, O[N+](=O)[O-] → CSCC=Cc1cc(Cl)cc([N+](=O)[O-])c1 + water, O	-121	-115
CSCC=Cc1cccc(Cl)c1 + nitric acid, O[N+](=O)[O-] → CSCC=Cc1ccc([N+](=O)[O-])c(Cl)c1 + water, O	-98	-91
CSCC=Cc1cccc(Cl)c1 + hydrogen bromide, Br → CSCC(Br)Cc1cccc(Cl)c1	-61	-14